# Bond lengths and angles, computed (gas phase, atoms numbered as in the SMILES, hydrogens last)

## COc1ccc([C@H]2COC(=O)[C@H]2C(N)=O)cc1

bond,length (Å)
C1-O2,1.414
O2-C3,1.359
C3:C4,1.395
C4:C5,1.384
C5:C6,1.400
C6-C7,1.511
C7-C8,1.527
C8-O9,1.445
O9-C10,1.346
C10=O11,1.201
C10-C12,1.517
C12-C13,1.520
C13-N14,1.345
C13=O15,1.218
C6:C16,1.390
C16:C17,1.393
C17:C3,1.392
C12-C7,1.540

angle,value (degrees)
C1-O2-C3,116.9
O2-C3-C4,115.8
O2-C3-C17,124.5
C4-C3-C17,119.7
C3-C4-C5,120.2
C4-C5-C6,121.0
C5-C6-C7,122.4
C5-C6-C16,118.1
C7-C6-C16,119.5
C6-C7-C8,113.7
C6-C7-C12,113.0
C8-C7-C12,99.2
C7-C8-O9,105.7
C8-O9-C10,110.1

## COc1ccc([C@H]2COC(=O)[C@@H]2C(N)=O)cc1

bond,length (Å)
C1-O2,1.415
O2-C3,1.359
C3:C4,1.391
C4:C5,1.395
C5:C6,1.387
C6-C7,1.504
C7-C8,1.531
C8-O9,1.442
O9-C10,1.342
C10=O11,1.201
C10-C12,1.520
C12-C13,1.527
C13-N14,1.354
C13=O15,1.214
C6:C16,1.399
C16:C17,1.383
C17:C3,1.397
C12-C7,1.525

angle,value (degrees)
C1-O2-C3,116.8
O2-C3-C4,124.6
O2-C3-C17,115.7
C4-C3-C17,119.7
C3-C4-C5,119.5
C4-C5-C6,121.6
C5-C6-C7,120.4
C5-C6-C16,118.1
C7-C6-C16,121.5
C6-C7-C8,114.2
C6-C7-C12,115.4
C8-C7-C12,101.9
C7-C8-O9,106.5
C8-O9-C10,110.7

## CC(=O)[C@](CCO)([C@H]1CCCS[C@H]2CCCCC[C@H]2C1)S(C)(=O)=O

bond,length (Å)
C1-C2,1.508
C2=O3,1.214
C2-C4,1.541
C4-C5,1.538
C5-C6,1.527
C6-O7,1.418
C4-C8,1.566
C8-C9,1.541
C9-C10,1.537
C10-C11,1.533
C11-S12,1.804
S12-C13,1.818
C13-C14,1.537
C14-C15,1.530
C15-C16,1.525
C16-C17,1.528
C17-C18,1.530
C18-C19,1.536
C19-C20,1.543
C4-S21,1.839
S21-C22,1.765
S21=O23,1.436
S21=O24,1.439
C20-C8,1.538
C19-C13,1.543

angle,value (degrees)
C1-C2-O3,119.8
C1-C2-C4,119.2
O3-C2-C4,120.8
C2-C4-C5,112.1
C2-C4-C8,106.8
C2-C4-S21,108.4
C5-C4-C8,110.8
C5-C4-S21,111.4
C8-C4-S21,107.1
C4-C5-C6,121.2
C5-C6-O7,115.6
C4-C8-C9,109.9
C4-C8-C20,113.0
C9-C8-C20,112.9